# Computed proton affinities (isolated molecules, 298.15 K, machine-learned potential, ±0.02 eV)

## O=C(COC(F)(F)F)OC(=O)CC1CCC1

ion formed: atom, proton affinity (eV)
O=C(COC(F)(F)F)OC(=[OH+])CC1CCC1: O, 8.456
O=C(CC1CCC1)OC(=[OH+])COC(F)(F)F: O, 8.370

## O=C(CS)OC(=O)CCCO

O=C(CS)OC(=[OH+])CCCO: O, 9.181
O=C(CCCO)OC(=[OH+])CS: O, 8.893
O=C(C[SH2+])OC(=O)CCCO: S, 8.397